Isomers, calculated (isolated molecules, 298.15 K)

C9H20NOP (±0.2 kcal/mol):

{"isomer": "C[C@H]1C[C@@H](P(C)C)CC[C@@H]1NO", "enthalpy_above_the_lowest_of_these_kcal_per_mol": 0.0}
{"isomer": "C[C@H]1C[C@@H](P(C)C)CC[C@H]1NO", "enthalpy_above_the_lowest_of_these_kcal_per_mol": 1.0}
{"isomer": "C[C@H]1C[C@H](P(C)C)CC[C@H]1NO", "enthalpy_above_the_lowest_of_these_kcal_per_mol": 1.2}
{"isomer": "C[C@H]1C[C@H](P(C)C)CC[C@@H]1NO", "enthalpy_above_the_lowest_of_these_kcal_per_mol": 1.4}

C11H14O4 (±0.2 kcal/mol):

{"isomer": "CO[C@](O)(COc1ccccc1)[C@H]1CO1", "enthalpy_above_the_lowest_of_these_kcal_per_mol": 0.0}
{"isomer": "CO[C@](O)(COc1ccccc1)[C@@H]1CO1", "enthalpy_above_the_lowest_of_these_kcal_per_mol": 1.7}

C14H15NO2 (±0.3 kcal/mol):

{"isomer": "C=C/C=C(/C(=O)CC(C)=O)c1ccc(N)cc1", "enthalpy_above_the_lowest_of_these_kcal_per_mol": 0.0}
{"isomer": "C=C/C=C(\\C(=O)CC(C)=O)c1ccc(N)cc1", "enthalpy_above_the_lowest_of_these_kcal_per_mol": 2.6}

C12H14ClNO (±0.2 kcal/mol):

{"isomer": "C=CO[C@H](/C=C/c1ccc(Cl)cc1)CN", "enthalpy_above_the_lowest_of_these_kcal_per_mol": 0.0}
{"isomer": "C=CO[C@H](/C=C\\c1ccc(Cl)cc1)CN", "enthalpy_above_the_lowest_of_these_kcal_per_mol": 2.4}

C8H14O2 (±0.5 kcal/mol):

{"isomer": "C[C@H]1CCCC[C@@H]1C(=O)O", "enthalpy_above_the_lowest_of_these_kcal_per_mol": 0.0}
{"isomer": "C[C@H](CC(=O)O)CC1CC1", "enthalpy_above_the_lowest_of_these_kcal_per_mol": 26.7}
{"isomer": "CC(=O)O[C@H](C)CC1CC1", "enthalpy_above_the_lowest_of_these_kcal_per_mol": 31.7}
{"isomer": "CC[C@H]1CC[C@@H]1C(=O)OC", "enthalpy_above_the_lowest_of_these_kcal_per_mol": 33.3}
{"isomer": "C=C(C)[C@H](O)C(=O)CCC", "enthalpy_above_the_lowest_of_these_kcal_per_mol": 35.0}
{"isomer": "O=C(CCO)CC1CCC1", "enthalpy_above_the_lowest_of_these_kcal_per_mol": 44.4}
{"isomer": "CCC/C=C/C(=O)COC", "enthalpy_above_the_lowest_of_these_kcal_per_mol": 51.6}
{"isomer": "C1COO[C@H]2CCC[C@H]2C1", "enthalpy_above_the_lowest_of_these_kcal_per_mol": 84.4}

C12H9N5 (±0.7 kcal/mol):

{"isomer": "c1c[nH]c(/N=N/c2cnc3cnccc3c2)c1", "enthalpy_above_the_lowest_of_these_kcal_per_mol": 0.0}
{"isomer": "C(=N\\c1cccc2ccccc12)/c1nn[nH]n1", "enthalpy_above_the_lowest_of_these_kcal_per_mol": 1.7}
{"isomer": "C(=N\\c1cccc2c[nH]cc12)/c1ccnnn1", "enthalpy_above_the_lowest_of_these_kcal_per_mol": 27.9}

C13H16ClF3N4O (±0.3 kcal/mol):

{"isomer": "COC[C@H](/N=C/c1cccnn1)[C@@]1(C(F)(F)F)NCC[C@@H]1Cl", "enthalpy_above_the_lowest_of_these_kcal_per_mol": 0.0}
{"isomer": "COC[C@H](/N=C/c1cccnn1)[C@]1(C(F)(F)F)NCC[C@@H]1Cl", "enthalpy_above_the_lowest_of_these_kcal_per_mol": 1.1}
{"isomer": "COC[C@H](/N=C/c1cccnn1)[C@]1(C(F)(F)F)NCC[C@H]1Cl", "enthalpy_above_the_lowest_of_these_kcal_per_mol": 1.2}
{"isomer": "COC[C@H](/N=C\\c1cccnn1)[C@]1(C(F)(F)F)NCC[C@H]1Cl", "enthalpy_above_the_lowest_of_these_kcal_per_mol": 6.7}

C15H26O (±0.3 kcal/mol):

{"isomer": "CCO[C@H]1CC[C@@H]2CCCC[C@]23CCC[C@H]13", "enthalpy_above_the_lowest_of_these_kcal_per_mol": 0.0}
{"isomer": "CCO[C@H]1CC[C@H]2CCCC[C@@]23CCC[C@@H]13", "enthalpy_above_the_lowest_of_these_kcal_per_mol": 0.8}
{"isomer": "CCO[C@H]1CC[C@H]2CCCC[C@]23CCC[C@@H]13", "enthalpy_above_the_lowest_of_these_kcal_per_mol": 3.2}
{"isomer": "CCO[C@H]1CC[C@H]2CCCC[C@@]23CCC[C@H]13", "enthalpy_above_the_lowest_of_these_kcal_per_mol": 17.0}